Calculated conformers (gas phase, atoms numbered as in the SMILES, hydrogens last, ±0.1 kcal/mol):

N#C[C@@H]1CSC[C@@H]1[C@H](CN)O[C@H](N)CCO

conformer: shape, ΔE (kcal/mol)
1: C6-C7-C8-C9 175°; C7-C8-C9-N10 71°; C8-C9-N10-H26 64°; C7-C8-O11-C12 -148°; C8-O11-C12-N13 -155°; hydrogen bond O16-H···N13 2.04 Å, 0.00
2: C6-C7-C8-C9 88°; C7-C8-C9-N10 -61°; C8-C9-N10-H26 -178°; C7-C8-O11-C12 -134°; C8-O11-C12-N13 -56°; hydrogen bond O16-H···N1 1.98 Å, 0.70
3: C6-C7-C8-C9 61°; C7-C8-C9-N10 157°; C8-C9-N10-H26 -84°; C7-C8-O11-C12 -154°; C8-O11-C12-N13 18°; hydrogen bond N13-H···N10 2.27 Å; hydrogen bond O16-H···N13 2.04 Å, 1.70
4: C6-C7-C8-C9 180°; C7-C8-C9-N10 -178°; C8-C9-N10-H26 -60°; C7-C8-O11-C12 -115°; C8-O11-C12-N13 -56°; hydrogen bond O16-H···O11 2.00 Å, 3.59
5: C6-C7-C8-C9 -177°; C7-C8-C9-N10 -53°; C8-C9-N10-H26 -154°; C7-C8-O11-C12 -126°; C8-O11-C12-N13 -64°, 4.97

N#C[C@@H]1CSC[C@H]1[C@@H](CN)O[C@@H](N)CCO

1: C6-C7-C8-C9 -65°; C7-C8-C9-N10 66°; C8-C9-N10-H26 54°; C7-C8-O11-C12 164°; C8-O11-C12-N13 109°; hydrogen bond O16-H···N1 2.25 Å, 0.00
2: C6-C7-C8-C9 -61°; C7-C8-C9-N10 -61°; C8-C9-N10-H26 82°; C7-C8-O11-C12 148°; C8-O11-C12-N13 152°; hydrogen bond O16-H···N13 2.05 Å, 0.16
3: C6-C7-C8-C9 -66°; C7-C8-C9-N10 71°; C8-C9-N10-H26 73°; C7-C8-O11-C12 166°; C8-O11-C12-N13 89°; hydrogen bond N13-H···O16 2.09 Å, 2.35
4: C6-C7-C8-C9 73°; C7-C8-C9-N10 -173°; C8-C9-N10-H26 -55°; C7-C8-O11-C12 80°; C8-O11-C12-N13 78°; hydrogen bond O16-H···N13 2.05 Å, 2.57
5: C6-C7-C8-C9 88°; C7-C8-C9-N10 -60°; C8-C9-N10-H26 172°; C7-C8-O11-C12 144°; C8-O11-C12-N13 154°; hydrogen bond O16-H···N13 2.03 Å, 3.77